Geometry and vibrations, calculated (gas phase, Å, at the energy minimum)

CS(=O)(=O)[C@H](N)C(=O)OCC=O, C5H9NO5S

21
CS(=O)(=O)[C@H](N)C(=O)OCC=O C5H9NO5S
C 1.249 -2.397 0.039
S 0.021 -1.591 1.015
O 0.015 -2.179 2.324
O -1.197 -1.512 0.257
C 0.631 0.125 1.257
N -0.071 0.756 2.330
C 0.481 0.821 -0.075
O 1.210 0.607 -1.012
O -0.578 1.628 -0.114
C -0.846 2.179 -1.410
C -1.322 1.105 -2.368
O -1.517 1.343 -3.531
H 1.369 -1.859 -0.896
H 2.177 -2.431 0.602
H 0.870 -3.402 -0.132
H 1.693 0.032 1.479
H -1.036 0.925 2.080
H -0.049 0.165 3.151
H -1.638 2.906 -1.256
H 0.036 2.667 -1.815
H -1.500 0.111 -1.924

Frequencies (harmonic, cm-1): 38, 48, 65, 85, 158, 165, 182, 192, 222, 273, 289, 302, 328, 355, 377, 476, 486, 518, 566, 630, 714, 755, 780, 808, 881, 894, 980, 985, 1054, 1061, 1116, 1132, 1172, 1232, 1246, 1284, 1307, 1354, 1364, 1369, 1419, 1423, 1457, 1465, 1469, 1663, 1786, 1792, 2964, 3064, 3094, 3096, 3160, 3169, 3185, 3511, 3601
Zero-point energy: 98.0 kcal/mol
Entropy at 298.15 K (vibrations below 60 cm^-1 counted as 60): 478.2 J/(mol K)
Rotational constants (GHz): 1.472, 0.537, 0.481

CC(C)(C)N1CC[C@H](F)C[C@H]([N+](=O)[O-])S1, C9H17FN2O2S

32
CC(C)(C)N1CC[C@H](F)C[C@H]([N+](=O)[O-])S1 C9H17FN2O2S
C -0.756 1.432 -1.809
C -1.067 0.006 -1.368
C -0.976 -0.945 -2.561
C -2.484 -0.018 -0.798
N -0.113 -0.391 -0.297
C -0.482 -1.518 0.570
C 0.554 -1.765 1.657
C 0.877 -0.576 2.545
F -0.208 -0.366 3.402
C 1.131 0.770 1.877
C 2.104 0.732 0.720
N 2.351 2.132 0.213
O 1.443 2.943 0.286
O 3.448 2.338 -0.284
S 1.521 -0.296 -0.671
H 0.242 1.512 -2.235
H -1.475 1.736 -2.569
H -0.823 2.118 -0.966
H 0.014 -0.895 -3.016
H -1.711 -0.675 -3.320
H -1.168 -1.975 -2.258
H -2.829 -1.029 -0.588
H -2.546 0.575 0.114
H -3.161 0.415 -1.533
H -0.627 -2.448 0.006
H -1.428 -1.269 1.046
H 0.180 -2.555 2.310
H 1.482 -2.130 1.218
H 1.719 -0.845 3.187
H 1.511 1.463 2.629
H 0.183 1.158 1.516
H 3.094 0.367 0.980

Frequencies (harmonic, cm-1): 32, 45, 52, 78, 117, 156, 204, 212, 222, 250, 267, 277, 312, 317, 328, 342, 365, 376, 390, 448, 452, 466, 494, 591, 605, 615, 667, 718, 764, 802, 822, 869, 919, 932, 945, 962, 971, 986, 1003, 1015, 1051, 1054, 1091, 1124, 1138, 1168, 1210, 1241, 1259, 1265, 1268, 1278, 1297, 1313, 1353, 1383, 1387, 1400, 1403, 1407, 1414, 1424, 1430, 1474, 1477, 1482, 1490, 1497, 1506, 1510, 1521, 1527, 1609, 2984, 3029, 3040, 3046, 3048, 3064, 3070, 3098, 3108, 3110, 3113, 3117, 3120, 3125, 3127, 3135, 3144
Zero-point energy: 167.7 kcal/mol
Entropy at 298.15 K (vibrations below 60 cm^-1 counted as 60): 520.7 J/(mol K)
Rotational constants (GHz): 0.608, 0.526, 0.365

CC(=O)N[C@H]1CC[C@H](Oc2ccccc2)C1=O, C13H15NO3

32
CC(=O)N[C@H]1CC[C@H](Oc2ccccc2)C1=O C13H15NO3
C 2.554 0.321 -3.703
C 2.054 0.474 -2.292
O 0.956 0.942 -2.030
N 2.893 0.069 -1.304
C 2.438 0.086 0.065
C 2.330 1.467 0.722
C 1.210 1.293 1.754
C 0.174 0.463 1.010
O -0.722 -0.154 1.898
C -1.949 -0.526 1.417
C -2.883 -0.887 2.386
C -4.159 -1.271 2.006
C -4.517 -1.293 0.660
C -3.577 -0.935 -0.297
C -2.287 -0.556 0.068
C 1.031 -0.519 0.215
O 0.714 -1.617 -0.156
H 2.510 1.290 -4.195
H 1.884 -0.353 -4.231
H 3.569 -0.065 -3.755
H 3.730 -0.428 -1.544
H 3.104 -0.555 0.644
H 3.270 1.787 1.167
H 2.035 2.196 -0.031
H 0.806 2.236 2.112
H 1.560 0.722 2.617
H -0.351 1.094 0.286
H -2.589 -0.858 3.426
H -4.878 -1.549 2.763
H -5.512 -1.589 0.363
H -3.837 -0.959 -1.346
H -1.562 -0.322 -0.697

Frequencies (harmonic, cm-1): 30, 38, 39, 64, 81, 104, 118, 156, 200, 238, 275, 282, 299, 351, 368, 398, 420, 470, 501, 516, 550, 591, 603, 626, 637, 677, 702, 735, 764, 781, 833, 836, 882, 903, 935, 947, 977, 984, 995, 1003, 1017, 1026, 1048, 1061, 1098, 1110, 1122, 1161, 1169, 1185, 1187, 1200, 1201, 1278, 1284, 1299, 1318, 1324, 1330, 1331, 1361, 1381, 1402, 1408, 1480, 1492, 1493, 1497, 1510, 1533, 1549, 1639, 1650, 1732, 1820, 3037, 3054, 3060, 3068, 3076, 3127, 3135, 3146, 3150, 3182, 3190, 3203, 3210, 3216, 3669
Zero-point energy: 164.6 kcal/mol
Entropy at 298.15 K (vibrations below 60 cm^-1 counted as 60): 529.2 J/(mol K)
Rotational constants (GHz): 0.961, 0.275, 0.234

CC(=O)N[C@H]1CC[C@@H](Oc2ccccc2)C1=O, C13H15NO3

32
CC(=O)N[C@H]1CC[C@@H](Oc2ccccc2)C1=O C13H15NO3
C 1.795 4.772 -0.323
C 0.747 3.887 -0.948
O 0.104 4.223 -1.927
N 0.576 2.669 -0.364
C -0.496 1.813 -0.784
C -0.339 1.044 -2.094
C -1.390 -0.061 -1.935
C -1.221 -0.544 -0.501
O -0.170 -1.501 -0.507
C -0.070 -2.386 0.535
C 0.807 -3.448 0.319
C 0.979 -4.410 1.301
C 0.278 -4.326 2.502
C -0.587 -3.262 2.708
C -0.766 -2.281 1.734
C -0.723 0.713 0.238
O -0.452 0.796 1.410
H 2.565 4.973 -1.065
H 1.333 5.719 -0.057
H 2.254 4.329 0.558
H 0.950 2.501 0.556
H -1.428 2.392 -0.850
H -0.496 1.680 -2.959
H 0.661 0.612 -2.146
H -2.391 0.359 -2.055
H -1.276 -0.881 -2.638
H -2.124 -0.964 -0.057
H 1.337 -3.501 -0.621
H 1.659 -5.232 1.126
H 0.411 -5.077 3.266
H -1.126 -3.175 3.641
H -1.400 -1.433 1.937

Frequencies (harmonic, cm-1): 15, 35, 39, 53, 69, 97, 110, 142, 181, 218, 248, 279, 329, 351, 384, 419, 462, 485, 511, 514, 557, 582, 621, 634, 640, 657, 701, 703, 763, 808, 830, 857, 879, 901, 932, 942, 977, 996, 999, 1016, 1018, 1026, 1049, 1061, 1063, 1076, 1105, 1150, 1170, 1174, 1197, 1211, 1222, 1266, 1269, 1300, 1317, 1323, 1327, 1347, 1361, 1368, 1388, 1408, 1482, 1484, 1492, 1493, 1511, 1531, 1541, 1639, 1650, 1747, 1802, 2988, 3055, 3060, 3071, 3079, 3136, 3147, 3150, 3150, 3185, 3192, 3205, 3212, 3232, 3609
Zero-point energy: 164.4 kcal/mol
Entropy at 298.15 K (vibrations below 60 cm^-1 counted as 60): 534.0 J/(mol K)
Rotational constants (GHz): 1.175, 0.214, 0.201

OB(O)[C@H]1CN[C@H](Br)C[C@@H](/N=N/c2ccccc2)C1, C12H17BBrN3O2

36
OB(O)[C@H]1CN[C@H](Br)C[C@@H](/N=N/c2ccccc2)C1 C12H17BBrN3O2
O 0.823 0.532 -2.030
B 1.537 1.591 -1.584
O 1.848 2.520 -2.539
C 2.084 1.749 -0.088
C 1.908 3.156 0.485
N 0.526 3.620 0.513
C -0.422 2.947 1.293
Br 0.054 2.889 3.293
C -0.770 1.539 0.854
C 0.205 0.403 1.176
N -0.195 -0.701 0.288
N -0.850 -1.587 0.863
C -1.288 -2.655 0.021
C -1.792 -3.764 0.691
C -2.251 -4.859 -0.032
C -2.217 -4.833 -1.421
C -1.724 -3.712 -2.088
C -1.257 -2.619 -1.374
C 1.696 0.679 0.941
H 0.540 -0.076 -1.329
H 2.346 3.261 -2.200
H 3.172 1.643 -0.203
H 2.342 3.190 1.492
H 2.455 3.881 -0.121
H 0.491 4.611 0.699
H -1.324 3.547 1.335
H -1.728 1.275 1.302
H -0.920 1.590 -0.227
H 0.055 0.083 2.207
H -1.814 -3.751 1.771
H -2.637 -5.725 0.486
H -2.581 -5.679 -1.987
H -1.709 -3.689 -3.168
H -0.885 -1.745 -1.889
H 2.126 0.963 1.903
H 2.158 -0.272 0.669

Frequencies (harmonic, cm-1): 21, 36, 41, 60, 74, 97, 107, 108, 158, 199, 227, 258, 288, 294, 323, 360, 386, 409, 414, 420, 462, 486, 499, 509, 531, 544, 606, 624, 626, 674, 695, 700, 747, 780, 810, 827, 834, 854, 858, 902, 919, 928, 947, 995, 995, 1012, 1014, 1017, 1042, 1043, 1069, 1079, 1100, 1115, 1151, 1161, 1174, 1181, 1197, 1216, 1223, 1248, 1268, 1297, 1299, 1316, 1324, 1336, 1348, 1360, 1377, 1391, 1409, 1419, 1439, 1454, 1485, 1488, 1489, 1514, 1521, 1534, 1581, 1639, 1646, 2977, 2989, 3035, 3041, 3062, 3072, 3079, 3099, 3147, 3186, 3196, 3203, 3212, 3217, 3561, 3598, 3909
Zero-point energy: 184.7 kcal/mol
Entropy at 298.15 K (vibrations below 60 cm^-1 counted as 60): 573.5 J/(mol K)
Rotational constants (GHz): 0.469, 0.158, 0.125